Geometry (calculated, gas phase, Å, at the energy minimum)

24
C8H12FN2P
H 3.059 -0.219 -1.017
H 1.193 -0.209 -2.143
C 0.108 -0.243 -0.297
C -0.834 0.385 -2.447
C 2.833 -1.107 -0.430
C 2.022 0.777 1.477
H -2.986 0.542 2.373
H 2.573 -1.932 -1.092
H -0.648 -0.883 2.063
H -0.706 0.539 -3.509
H -2.903 0.951 -2.431
H -3.156 -0.903 1.621
H 3.718 -1.394 0.136
H -3.184 0.600 -0.021
H 1.215 1.191 2.080
H 2.896 0.607 2.107
C -2.061 0.614 -1.843
N -2.564 -0.368 2.250
N -1.283 -0.191 1.688
C 0.238 -0.038 -1.668
P 1.474 -0.828 0.760
C -2.223 0.412 -0.477
C -1.152 -0.023 0.305
F 2.372 1.719 0.514

Structure: C[P@@](CF)c1ccccc1NN

16
C5H6F2NOP
F 1.757 -2.742 -0.111
H 1.237 0.663 2.284
C -2.187 1.269 -0.619
C 1.066 -0.298 1.803
H 0.441 2.409 -1.814
H 0.056 -0.640 2.024
C 0.805 -1.819 -0.527
N -1.658 2.164 -1.364
H 0.730 -1.862 -1.613
H 1.784 -1.014 2.200
H -0.149 -2.095 -0.078
O -1.385 0.376 -0.048
C -0.304 1.837 -1.292
P 1.368 -0.134 0.001
F -3.450 1.128 -0.349
C -0.112 0.756 -0.498

Structure: C[P@@](CF)c1cnc(F)o1

34
C11H17BrN3OP
H -0.365 0.519 -1.402
C -1.927 -1.269 0.116
H -1.494 -3.763 -2.141
C -1.263 -3.076 -1.340
H 0.728 -3.824 -1.044
H 2.058 -0.422 1.683
H 1.260 -2.243 0.751
N 0.995 1.278 -0.049
O -2.770 0.764 -1.368
H 3.053 2.222 -1.704
H -0.967 1.769 0.538
C -0.663 -1.279 0.730
H 2.495 2.020 1.155
N -3.398 0.689 -0.118
N 3.257 1.918 -0.763
C 1.373 -0.437 2.531
H -3.396 -0.390 1.548
H -3.183 -2.112 -1.398
H -3.047 1.623 -1.698
C 0.519 1.139 -1.336
C -0.022 1.450 0.982
Br -0.185 2.926 -2.161
H 1.848 3.199 0.003
C -2.214 -2.154 -0.922
C -2.959 -0.302 0.560
H 1.691 0.306 3.262
P -0.348 -0.045 2.042
C 2.164 2.158 0.127
H 3.526 0.944 -0.780
C 0.280 -2.213 0.297
H 0.281 2.248 1.664
C -0.017 -3.109 -0.725
H 1.285 0.877 -2.053
H 1.407 -1.413 3.011

Structure: C[P@@](CN(CN)CBr)c1ccccc1/C=N\O